Distorted molecules: calculated positions (Å) and forces (eV/Å, ±0.009); atoms in the order of the SMILES, hydrogens last

## O=C(OC(F)(F)F)C(=O)C(F)F

Energy above the relaxed shape: 2.64 eV

13
positions, forces
O -0.76 0.80 -0.81 2.56 -2.63 3.16
C 0.08 0.18 -0.05 -4.17 2.38 -5.48
O 1.13 0.83 0.37 -1.22 -5.61 1.96
C 1.30 2.11 0.20 -0.77 0.04 3.13
F 0.45 2.88 0.79 -2.80 0.91 -0.24
F 1.55 2.35 -0.96 -0.41 2.24 -7.40
F 2.35 2.30 0.82 6.28 1.55 3.82
C -0.04 -1.38 -0.07 0.44 0.28 2.05
O 0.84 -2.11 0.31 -0.14 0.43 -0.63
C -1.53 -1.93 -0.27 3.64 9.00 -1.99
F -2.15 -1.34 0.73 -1.78 0.79 1.62
F -1.48 -3.11 -0.13 -0.43 -8.99 0.60
H -1.82 -1.51 -1.21 -1.20 -0.38 -0.60

## CON[C@H](Cl)C(=O)O

Energy above the relaxed shape: 5.15 eV

14
positions, forces
C -2.44 -0.43 0.54 7.84 2.70 22.89
O -1.48 0.66 0.78 0.14 -2.54 -4.15
N -0.44 0.20 -0.45 0.67 -5.90 9.31
C 0.83 0.33 0.32 0.55 -1.71 -2.79
Cl 1.05 1.90 0.78 0.59 4.36 1.61
C 1.97 0.13 -0.75 -1.10 -3.87 1.68
O 1.72 0.29 -1.90 1.19 0.75 -0.35
O 3.02 -0.69 -0.21 1.42 2.42 -4.07
H -2.07 -1.41 0.98 -0.01 1.22 -0.88
H -2.86 -0.54 -0.16 -9.40 -1.72 -17.97
H -3.32 -0.13 1.41 2.20 -0.70 -2.32
H -0.53 0.82 -1.09 -0.45 5.83 -4.98
H 1.02 -0.25 1.24 -0.90 -0.53 -0.95
H 3.76 -0.67 -1.01 -2.74 -0.31 2.96